A distorted molecule, computed positions (Å) and forces (eV/Å, ±0.009). Atoms in the order of the SMILES, hydrogens last

[SiH3]C[C@H](Br)c1ccco1:

Energy above the relaxed shape: 0.62 eV

atom	x (Å)	y (Å)	z (Å)	Fx (eV/Å)	Fy (eV/Å)	Fz (eV/Å)
Si1	0.89	0.98	-1.95	-0.02	0.02	-0.03
C2	1.57	1.04	-0.19	0.29	0.35	-0.04
C3	0.46	1.01	0.85	2.29	1.83	-0.13
Br4	1.25	1.13	2.67	0.23	0.17	0.32
C5	-0.27	-0.16	0.77	-8.40	-2.69	-0.14
C6	-1.75	-0.34	0.75	3.38	0.28	0.07
C7	-1.99	-1.74	0.61	0.22	0.91	0.07
C8	-0.77	-2.32	0.56	0.15	0.29	0.05
O9	0.22	-1.39	0.65	1.83	-1.01	-0.13
H10	2.00	1.18	-2.89	0.01	0.00	0.01
H11	-0.10	2.06	-2.13	0.00	0.00	0.00
H12	0.24	-0.32	-2.22	0.01	-0.01	0.00
H13	2.16	1.94	-0.07	0.06	-0.01	-0.05
H14	2.23	0.19	-0.03	0.01	0.00	0.02
H15	-0.16	1.90	0.79	-0.14	-0.23	-0.01
H16	-2.48	0.45	0.83	0.03	0.05	0.00
H17	-2.94	-2.25	0.56	0.00	0.02	-0.01
H18	-0.43	-3.34	0.46	0.08	0.03	0.00